A distorted molecule: computed positions (Å), displacements from the relaxed shape (Å), forces (eV/Å, ±0.009) and work on the way back, half of force times distance (eV); atoms in the order of the SMILES, hydrogens last

[N-]=[N+]=CCC(=O)OCC(=O)O

Positions:
N1 -2.734 -0.523 1.612
N2 -2.431 -0.847 0.621
C3 -2.088 -1.154 -0.676
C4 -0.804 -1.748 -0.913
C5 0.393 -0.936 -0.883
O6 1.041 -0.412 -1.704
O7 0.564 -0.553 0.555
C8 1.493 0.446 0.893
C9 1.025 1.718 0.569
O10 -0.065 1.844 0.153
O11 1.936 2.641 0.821
H12 -2.642 -0.366 -1.380
H13 -0.704 -2.234 -1.977
H14 -0.785 -2.610 -0.347
H15 2.533 0.230 0.227
H16 1.811 0.245 1.849
H17 1.475 3.501 0.534

Displacements:
N1 0.042 0.037 0.026
N2 0.016 -0.118 0.110
C3 -0.011 -0.182 0.034
C4 0.004 -0.006 0.025
C5 0.005 -0.093 -0.131
O6 -0.006 -0.069 -0.082
O7 -0.042 0.071 -0.013
C8 -0.069 0.067 0.052
C9 0.029 -0.030 0.027
O10 0.063 -0.131 -0.042
O11 0.004 -0.050 0.081
H12 -0.100 -0.001 0.087
H13 0.090 -0.115 -0.021
H14 -0.047 -0.029 -0.101
H15 0.062 -0.005 -0.032
H16 0.019 -0.066 -0.052
H17 -0.041 -0.040 -0.014

Forces:
N1 -1.725 1.256 5.253
N2 2.608 -1.541 -7.301
C3 -3.807 3.626 0.320
C4 0.428 -2.301 -4.411
C5 0.488 2.821 4.729
O6 0.852 -0.047 -1.364
O7 -0.356 -1.262 -1.382
C8 3.859 -5.108 -3.834
C9 0.405 0.894 0.549
O10 -2.457 1.808 -1.251
O11 -0.960 3.147 -0.797
H12 1.527 -1.998 1.616
H13 -0.883 1.013 1.550
H14 0.874 -1.639 1.754
H15 -2.499 0.779 1.524
H16 0.459 0.042 2.356
H17 1.187 -1.491 0.687

Work:
N1 -0.055
N2 0.290
C3 0.304
C4 0.047
C5 0.440
O6 -0.055
O7 0.028
C8 0.404
C9 0.000
O10 0.170
O11 0.113
H12 0.005
H13 0.114
H14 0.085
H15 0.104
H16 0.058
H17 -0.001

Sum of the work: 2.051 eV. Energy above the relaxed shape: 2.194 eV